## Bonds broken and formed, computed (isolated molecules, 298.15 K, bond dissociation enthalpies in kJ/mol, ±2 kJ/mol)

CSC1CCCCC1[N+](=O)[O-] + chlorine, ClCl -> CSC1C(Cl)CCCC1[N+](=O)[O-] + hydrogen chloride, Cl
Broken: C-H in CSC1CCCCC1[N+](=O)[O-] 413.4, Cl-Cl in chlorine, ClCl 242.0
Formed: C-Cl in CSC1C(Cl)CCCC1[N+](=O)[O-] 350.2, H-Cl in hydrogen chloride, Cl 431.1
ΔH = 655.4 - 781.3 = -125.9 kJ/mol

ClC1CCCCC1C1CC1 + hydrogen, [H][H] -> chlorocyclohexane, ClC1CCCCC1 + cyclopropane, C1CC1
Broken: C-C in ClC1CCCCC1C1CC1 406.5, H-H in hydrogen, [H][H] 435.4
Formed: C-H in chlorocyclohexane, ClC1CCCCC1 411.6, C-H in cyclopropane, C1CC1 454.7
ΔH = 841.9 - 866.3 = -24.4 kJ/mol

ClC1CCCCC1c1ccccc1 + hydrogen peroxide, OO -> phenol, Oc1ccccc1 + OC1CCCCC1Cl
Broken: C-C in ClC1CCCCC1c1ccccc1 421.0, O-O in hydrogen peroxide, OO 209.5
Formed: C-O in phenol, Oc1ccccc1 465.9, C-O in OC1CCCCC1Cl 403.4
ΔH = 630.5 - 869.3 = -238.8 kJ/mol

FC1CCCCC1Br + chloromethane, CCl -> methane, C + FC1CC(Cl)CCC1Br
Broken: H-C in FC1CCCCC1Br 416.3, C-Cl in chloromethane, CCl 349.7
Formed: H-C in methane, C 438.0, C-Cl in FC1CC(Cl)CCC1Br 354.6
ΔH = 766.0 - 792.6 = -26.6 kJ/mol